Distorted molecules, computed positions (Å) and forces (eV/Å, ±0.009). Atoms in the order of the SMILES, hydrogens last

## C[S@](=O)/C=C\CO

Energy above the relaxed shape: 5.082 eV

atom	x (Å)	y (Å)	z (Å)	Fx (eV/Å)	Fy (eV/Å)	Fz (eV/Å)
C1	0.497	1.092	-2.412	-3.581	7.888	10.801
S2	0.828	0.065	-1.035	-1.244	-7.223	-2.199
O3	-0.383	-1.240	-1.395	2.984	3.662	1.204
C4	0.502	0.836	0.494	0.979	-6.584	-4.347
C5	-0.065	0.372	1.500	-4.895	-3.459	5.568
C6	-0.570	-1.075	1.654	-0.682	0.563	5.685
O7	0.126	-2.031	1.038	0.919	-1.268	0.131
H8	-0.538	1.682	-2.077	1.657	-2.144	-1.675
H9	0.613	0.922	-3.335	0.971	-2.378	-6.620
H10	1.037	2.060	-2.075	0.296	-1.339	-1.101
H11	0.528	1.722	0.375	0.910	11.539	-1.255
H12	-0.546	1.077	2.246	1.186	-0.785	-0.691
H13	-1.706	-1.067	1.627	1.064	-0.062	-0.807
H14	-0.444	-1.462	2.831	-0.266	1.739	-2.371
H15	-0.092	-1.977	0.125	-0.299	-0.146	-2.325

## CN(C)/C(Cc1ccc(Cl)cc1)=N/O

Energy above the relaxed shape: 7.712 eV

atom	x (Å)	y (Å)	z (Å)	Fx (eV/Å)	Fy (eV/Å)	Fz (eV/Å)
C1	0.296	-1.017	1.895	-17.312	-14.478	8.222
N2	0.311	-1.955	0.950	0.021	-2.305	-8.214
C3	-0.595	-3.091	1.003	1.181	-3.148	-2.370
C4	0.334	-1.360	-0.491	0.458	-4.121	2.695
C5	1.362	-0.326	-0.730	-7.188	2.957	11.141
C6	0.525	1.046	-0.572	5.445	-3.278	0.906
C7	-0.701	1.147	-0.935	-6.620	2.220	-2.899
C8	-1.332	2.554	-0.832	-4.996	-8.742	-4.569
C9	-0.765	3.559	-0.346	4.559	4.238	4.491
Cl10	-1.539	5.092	-0.045	0.117	-0.211	-0.389
C11	0.527	3.328	0.289	0.822	-0.671	-1.116
C12	1.174	2.053	0.100	-2.114	4.666	0.567
N13	-0.267	-2.061	-1.421	0.199	0.590	4.505
O14	0.036	-1.511	-2.583	-0.058	0.093	-4.197
H15	0.310	-1.693	2.966	0.668	2.435	-2.444
H16	0.816	-0.380	1.787	12.138	14.767	-1.938
H17	-0.924	-0.699	1.925	2.850	0.518	0.511
H18	-1.737	-3.078	0.768	2.028	0.806	0.129
H19	-0.050	-4.024	0.214	-1.931	2.918	2.182
H20	-0.461	-3.537	1.962	-0.109	-0.200	0.926
H21	1.718	-0.394	-1.536	4.921	-0.871	-11.619
H22	2.128	-0.332	0.015	0.324	-0.173	0.564
H23	-1.299	0.291	-1.502	1.328	2.130	1.457
H24	-2.371	2.557	-1.296	1.410	0.364	0.822
H25	1.019	4.213	0.737	-0.185	-0.958	-0.094
H26	2.139	1.951	0.466	1.603	-0.300	0.624
H27	-0.395	-2.130	-3.202	0.438	0.749	0.105

## C=C[C@H](OC(=O)CC(F)(F)F)S(C)(=O)=O

Energy above the relaxed shape: 5.801 eV

atom	x (Å)	y (Å)	z (Å)	Fx (eV/Å)	Fy (eV/Å)	Fz (eV/Å)
C1	-1.882	-0.568	-1.636	-19.536	7.688	3.236
C2	-0.821	-0.883	-1.905	17.869	-6.413	-5.217
C3	0.251	-0.867	-0.889	1.881	-6.484	-0.501
O4	-0.152	-0.434	0.294	0.194	2.540	2.177
C5	0.253	-1.088	1.485	-4.983	16.584	-0.331
O6	0.416	-2.133	1.550	3.669	-16.706	1.026
C7	0.004	-0.140	2.701	-6.522	-1.922	0.703
C8	-1.182	1.033	2.578	2.478	-2.821	-3.164
F9	-2.343	0.465	1.955	2.150	1.736	1.903
F10	-0.626	1.929	1.731	-1.048	0.017	-0.168
F11	-1.411	1.692	3.672	-0.959	-0.603	0.497
S12	1.835	-0.226	-1.455	2.886	-2.112	3.420
C13	1.453	1.407	-1.593	-5.234	0.532	-2.732
O14	2.788	-0.283	-0.265	-2.538	-0.124	-3.032
O15	2.218	-0.866	-2.700	-0.622	0.759	0.979
H16	-2.198	0.011	-0.731	0.673	-1.024	-0.412
H17	-2.715	-0.439	-2.379	0.818	-0.882	0.573
H18	-0.444	-1.409	-2.841	-0.800	1.004	0.963
H19	0.539	-2.156	-0.696	-0.388	3.398	-0.908
H20	-0.312	-0.753	3.638	0.530	0.559	-1.881
H21	0.825	0.315	2.975	4.272	2.654	1.111
H22	2.322	1.847	-1.899	2.085	1.823	-0.434
H23	0.907	1.761	-0.713	0.765	0.004	0.029
H24	0.605	1.495	-2.504	2.358	-0.207	2.163